# Calculated conformers (isolated molecules, atoms numbered as in the SMILES, hydrogens last, from a machine-learned potential, ±0.1 kcal/mol)

## CC[C@H](O)[C@@H](O)C(N)=O

conformer	shape	energy above the lowest (kcal/mol)
1	C1-C2-C3-O4 -67°; C2-C3-O4-H16 156°; C2-C3-C5-O6 -70°; C3-C5-O6-H18 128°; C3-C5-C7-N8 56°; hydrogen bond O6-H···O9 1.95 Å; hydrogen bond N8-H···O4 2.09 Å	0.00
2	C1-C2-C3-O4 -66°; C2-C3-O4-H16 160°; C2-C3-C5-O6 59°; C3-C5-O6-H18 41°; C3-C5-C7-N8 -151°	0.28
3	C1-C2-C3-O4 178°; C2-C3-O4-H16 162°; C2-C3-C5-O6 55°; C3-C5-O6-H18 41°; C3-C5-C7-N8 -151°	0.42
4	C1-C2-C3-O4 -63°; C2-C3-O4-H16 -41°; C2-C3-C5-O6 169°; C3-C5-O6-H18 -33°; C3-C5-C7-N8 -105°; hydrogen bond O6-H···O4 2.04 Å	1.43
5	C1-C2-C3-O4 -58°; C2-C3-O4-H16 -169°; C2-C3-C5-O6 170°; C3-C5-O6-H18 101°; C3-C5-C7-N8 85°; hydrogen bond O4-H···O6 2.13 Å; hydrogen bond O6-H···O9 2.01 Å	1.70

## O=C(CC(F)F)OCO

conformer	shape	energy above the lowest (kcal/mol)
1	O1-C2-C3-C4 30°; C2-C3-C4-F5 -173°; O1-C2-O7-C8 0°; C2-O7-C8-O9 67°; O7-C8-O9-H15 -75°; hydrogen bond O9-H···O1 2.23 Å	0.00
2	O1-C2-C3-C4 -134°; C2-C3-C4-F5 61°; O1-C2-O7-C8 2°; C2-O7-C8-O9 -68°; O7-C8-O9-H15 75°; hydrogen bond O9-H···O1 2.23 Å	0.43
3	O1-C2-C3-C4 -130°; C2-C3-C4-F5 62°; O1-C2-O7-C8 -1°; C2-O7-C8-O9 68°; O7-C8-O9-H15 -74°; hydrogen bond O9-H···O1 2.24 Å	0.73
4	O1-C2-C3-C4 -97°; C2-C3-C4-F5 57°; O1-C2-O7-C8 3°; C2-O7-C8-O9 -68°; O7-C8-O9-H15 74°; hydrogen bond O9-H···O1 2.22 Å	2.34
5	O1-C2-C3-C4 -31°; C2-C3-C4-F5 173°; O1-C2-O7-C8 -1°; C2-O7-C8-O9 -177°; O7-C8-O9-H15 -71°	3.38

15
O=C(CC(F)F)OCO conformer 1, 0.00 kcal/mol
O 0.0398 -0.3563 1.2427
C 0.0842 -0.0923 0.0640
C -1.1249 -0.0061 -0.8271
C -2.3389 0.4306 -0.0513
F -3.4348 0.3427 -0.8475
F -2.2034 1.7353 0.3018
O 1.2171 0.1178 -0.6089
C 2.4066 0.0097 0.2054
O 2.6203 -1.2769 0.6479
H -0.9501 0.6803 -1.6518
H -1.3057 -0.9988 -1.2400
H -2.5145 -0.1471 0.8522
H 2.3046 0.7208 1.0232
H 3.2144 0.2800 -0.4627
H 1.9852 -1.4397 1.3522

15
O=C(CC(F)F)OCO conformer 2, 0.43 kcal/mol
O -1.6116 0.0469 -0.7948
C -0.4542 0.0091 -0.4595
C 0.6061 -0.8127 -1.1416
C 1.4708 -1.5688 -0.1651
F 0.7010 -2.4253 0.5563
F 2.3677 -2.3172 -0.8548
O 0.0497 0.7218 0.5573
C -0.9365 1.5080 1.2632
O -1.4354 2.5332 0.4918
H 0.1255 -1.5151 -1.8163
H 1.2451 -0.1434 -1.7177
H 2.0133 -0.9353 0.5316
H -0.3926 1.9395 2.0941
H -1.7121 0.8230 1.6015
H -2.0369 2.1361 -0.1459

15
O=C(CC(F)F)OCO conformer 3, 0.73 kcal/mol
O 0.9162 1.5509 0.1988
C 0.3635 0.5675 -0.2259
C -0.7584 0.5793 -1.2287
C -1.9339 -0.2533 -0.7812
F -2.4473 0.2634 0.3638
F -2.9069 -0.1881 -1.7250
O 0.6887 -0.6820 0.1344
C 1.7824 -0.7507 1.0767
O 1.4424 -0.2393 2.3075
H -0.3905 0.1706 -2.1695
H -1.0828 1.6043 -1.3826
H -1.6946 -1.2984 -0.6032
H 1.9751 -1.8102 1.1887
H 2.6283 -0.2325 0.6280
H 1.4179 0.7186 2.2182

15
O=C(CC(F)F)OCO conformer 4, 2.34 kcal/mol
O -0.9544 1.3123 -0.0512
C -0.0540 0.5091 -0.0790
C 0.7076 0.1337 -1.3252
C 0.1789 -1.1308 -1.9637
F -1.1411 -0.9993 -2.2431
F 0.3055 -2.1856 -1.1217
O 0.3947 -0.1447 0.9960
C -0.3493 0.1394 2.1995
O -0.1628 1.4336 2.6350
H 0.6057 0.9438 -2.0422
H 1.7574 -0.0206 -1.0856
H 0.6983 -1.3747 -2.8889
H 0.0670 -0.5328 2.9388
H -1.3950 -0.0846 1.9949
H -0.6585 2.0011 2.0363